# Calculated enthalpies of isomers (gas phase, 298.15 K)

## C5H11ClO3 (±0.4 kcal/mol)

isomer	relative enthalpy (kcal/mol)
COCCOCOCCl	26.7
COC[C@](O)(CCl)OC	13.8
CO[C@H](O)[C@@H](O)CCCl	0.0

## C10H13NO2 (±0.2 kcal/mol)

isomer	relative enthalpy (kcal/mol)
OCC[C@H]1N[C@H]1Oc1ccccc1	0.9
OCC[C@H]1N[C@@H]1Oc1ccccc1	0.0

## C15H24N4O3S2 (±0.3 kcal/mol)

isomer	relative enthalpy (kcal/mol)
NCC1(SC[C@H]2CCC[C@H](C(=O)Nc3ncc[nH]3)SC2)OCCO1	2.1
NCC1(SC[C@H]2CCC[C@@H](C(=O)Nc3ncc[nH]3)SC2)OCCO1	0.0

## C16H14N4O3 (±0.3 kcal/mol)

isomer	relative enthalpy (kcal/mol)
O/N=C\c1cc(/C=C\n2ccnn2)oc1[C@H](O)c1ccccc1	3.5
O/N=C/c1cc(/C=C\n2ccnn2)oc1[C@H](O)c1ccccc1	2.2
O/N=C\c1cc(/C=C/n2ccnn2)oc1[C@H](O)c1ccccc1	2.1
O/N=C/c1cc(/C=C/n2ccnn2)oc1[C@H](O)c1ccccc1	0.0

## C10H11NO2 (±0.2 kcal/mol)

isomer	relative enthalpy (kcal/mol)
N#CC/C=C/C=C\C=C\CC(=O)O	1.2
N#CC/C=C/C=C\C=C/CC(=O)O	0.5
N#CC/C=C/C=C/C=C\CC(=O)O	0.4
N#CC/C=C/C=C/C=C/CC(=O)O	0.0

## C5H10O3Si (±0.4 kcal/mol)

isomer	relative enthalpy (kcal/mol)
CC(=O)OC[SiH2][C@H]1CO1	50.6
CC(=O)OCO/C=C/[SiH3]	39.2
O=C(O)CO[SiH2]C1CC1	9.4
C=C(C)[SiH2]OCC(=O)O	3.0
CC(=O)C[SiH2]CC(=O)O	0.0

## C10H8N2O2 (±0.6 kcal/mol)

isomer	relative enthalpy (kcal/mol)
C#CCC(=N)c1ccc([N+](=O)[O-])cc1	108.1
N#Cc1ccc([C@H]2O[C@@H]2C(N)=O)cc1	17.5
N#Cc1ccc(C(=N)CC(=O)O)cc1	0.0

## C7H12BN3O5 (±0.3 kcal/mol)

isomer	relative enthalpy (kcal/mol)
NC(=O)[C@H]1CC[C@@]1(C(N)=O)C(=O)NB(O)O	0.9
NC(=O)[C@H]1CC[C@]1(C(N)=O)C(=O)NB(O)O	0.0